A relaxed molecule: computed positions (Å); atoms in no particular order

atom,x (Å),y (Å),z (Å)
C1,1.910,-0.787,-0.576
H2,1.401,-1.405,-2.594
H3,2.978,-2.159,0.717
H4,2.370,-2.582,-1.698
H5,-1.940,2.977,-0.275
H6,-2.942,-0.663,3.959
C7,2.174,-1.425,0.788
H8,2.827,-0.285,-0.897
H9,-3.238,-0.285,-0.226
C10,-2.906,0.047,1.807
C11,0.832,0.269,-0.491
C12,-0.463,-0.061,-0.093
H13,-3.532,1.360,0.304
C14,1.565,-1.852,-1.614
H15,2.456,-0.674,1.524
H16,0.657,-2.387,-1.333
C17,1.110,1.598,-0.810
C18,-1.465,0.902,-0.015
H19,-0.701,-1.085,0.170
C20,-2.925,-0.333,2.951
C21,0.118,2.569,-0.733
C22,-2.860,0.509,0.419
H23,2.111,1.871,-1.118
H24,0.348,3.596,-0.982
C25,-1.168,2.223,-0.337
H26,1.283,-1.936,1.155

Bonds of each atom but hydrogen, with their lengths:
C1: C7 1.529, H8 1.094, C11 1.511, C14 1.527
C7: C1 1.529, H3 1.091, H15 1.089, H26 1.091
C10: C20 1.206, C22 1.464
C11: C1 1.511, C12 1.394, C17 1.395
C12: C11 1.394, C18 1.392, H19 1.084
C14: C1 1.527, H2 1.090, H4 1.090, H16 1.091
C17: C11 1.395, C21 1.390, H23 1.082
C18: C12 1.392, C22 1.513, C25 1.392
C20: H6 1.061, C10 1.206
C21: C17 1.390, H24 1.081, C25 1.389
C22: H9 1.091, C10 1.464, H13 1.090, C18 1.513
C25: H5 1.081, C18 1.392, C21 1.389

Triple bond: C10#C20
Aromatic bonds: C11:C12, C11:C17, C12:C18, C17:C21, C18:C25, C21:C25

SMILES: C#CCc1cccc(C(C)C)c1

Atoms in the order of the SMILES: C20, C10, C22, C18, C25, C21, C17, C11, C1, C14, C7, C12